**Vibrations of Cc1cc2c(s1)CCN[C@@H]2OC(CO)CO, C11H17NO3S, computed (isolated molecules, harmonic)**

Frequencies (harmonic, cm-1): 39, 54, 62, 99, 104, 136, 147, 167, 194, 222, 231, 270, 296, 308, 351, 370, 386, 422, 441, 468, 488, 502, 532, 555, 584, 630, 688, 714, 754, 805, 814, 849, 898, 906, 922, 934, 993, 1008, 1054, 1062, 1065, 1078, 1091, 1112, 1120, 1130, 1147, 1153, 1169, 1190, 1231, 1236, 1240, 1270, 1276, 1280, 1320, 1369, 1381, 1389, 1398, 1406, 1417, 1420, 1440, 1443, 1480, 1485, 1489, 1497, 1502, 1509, 1510, 1523, 1554, 1623, 2983, 2989, 2993, 3007, 3040, 3042, 3066, 3074, 3090, 3101, 3108, 3113, 3131, 3208, 3519, 3527, 3807
Zero-point energy: 7.575 eV
Entropy at 298.15 K (vibrations below 60 cm^-1 counted as 60): 527.8 J/(mol K)
Rotational constants (GHz): 0.594, 0.419, 0.295